Hydration of the carbonyl group with O by substituent (computed, isolated molecules, 298.15 K, ±0.6 kcal/mol)

substituent: molecule, product, reaction enthalpy (kcal/mol)
- phenoxy: O=C(COc1ccccc1)Cc1ccco1, OC(O)(COc1ccccc1)Cc1ccco1, -8.2
- 4-pyridyl: O=C(Cc1ccncc1)Cc1ccco1, OC(O)(Cc1ccncc1)Cc1ccco1, -7.4
- trifluoromethyl: O=C(Cc1ccco1)CC(F)(F)F, OC(O)(Cc1ccco1)CC(F)(F)F, -7.2
- H: 2-(2-oxopropyl)furan (CC(=O)Cc1ccco1), CC(O)(O)Cc1ccco1, -6.6
- hydroxymethyl: O=C(CCO)Cc1ccco1, OCCC(O)(O)Cc1ccco1, -6.5
- dimethylphosphino: CP(C)CC(=O)Cc1ccco1, CP(C)CC(O)(O)Cc1ccco1, -6.4
- methyl: CCC(=O)Cc1ccco1, CCC(O)(O)Cc1ccco1, -6.0